Relaxed molecules: calculated positions (bohr); atoms in no particular order

atom x y z
H1 -3.232 -0.078 2.580
Cl2 -2.867 8.819 0.530
H3 -4.913 4.280 2.513
N4 1.236 -5.636 -2.073
C5 0.638 5.270 -0.537
H6 0.386 -2.062 -3.482
C7 -1.699 5.765 0.546
O8 3.791 -1.807 0.180
C9 0.438 -3.233 2.767
C10 -2.154 1.408 1.676
C11 1.573 2.817 -0.518
H12 1.056 -6.333 -3.838
H13 1.711 6.791 -1.374
C14 0.180 0.876 0.585
H15 3.395 2.405 -1.332
C16 1.155 -1.808 0.452
N17 -0.174 -4.455 4.473
C18 -0.024 -3.203 -1.818
H19 4.176 -3.440 -0.558
H20 -2.070 -3.304 -1.572
H21 0.508 -6.922 -0.859
C22 -3.108 3.853 1.660

Bonds of each atom but hydrogen, with their lengths:
Cl2: C7 3.270
N4: H12 1.906, C18 2.752, H21 1.912
C5: C7 2.623, C11 2.625, H13 2.041
C7: Cl2 3.270, C5 2.623, C22 2.623
O8: C16 2.650, H19 1.833
C9: C16 2.811, N17 2.186
C10: H1 2.046, C14 2.631, C22 2.625
C11: C5 2.625, C14 2.631, H15 2.038
C14: C10 2.631, C11 2.631, C16 2.859
C16: O8 2.650, C9 2.811, C14 2.859, C18 2.914
N17: C9 2.186
C18: N4 2.752, H6 2.059, C16 2.914, H20 2.063
C22: H3 2.042, C7 2.623, C10 2.625

Triple bond: C9#N17
Aromatic bonds: C5:C7, C5:C11, C7:C22, C10:C14, C10:C22, C11:C14

SMILES: N#C[C@@](O)(CN)c1ccc(Cl)cc1

Atoms in the order of the SMILES: N17, C9, C16, O8, C18, N4, C14, C11, C5, C7, Cl2, C22, C10

atom x y z
O1 2.987 0.966 -3.894
H2 -0.679 -0.375 -6.238
H3 6.008 4.192 -2.372
C4 0.778 1.571 3.688
C5 4.842 2.777 1.281
C6 -0.729 -3.275 -2.128
H7 -5.760 0.596 -1.444
C8 -4.809 -2.431 1.055
C9 4.659 4.643 -0.890
C10 1.560 2.643 -3.315
H11 -5.172 -5.881 4.480
H12 4.941 6.558 -0.214
O13 -0.875 2.796 -3.933
H14 -0.498 2.247 5.145
C15 -2.400 -1.313 -2.675
O16 2.143 4.663 -1.932
C17 -1.943 0.445 -4.842
H18 -0.245 1.308 1.915
H19 0.883 -3.585 -3.343
H20 -6.398 -2.090 2.297
C21 2.902 3.416 3.303
H22 -2.628 -7.557 3.706
H23 0.240 -6.306 0.381
O24 3.086 5.360 4.498
N25 -3.400 -5.822 3.794
H26 6.715 2.956 2.121
C27 -1.083 -4.800 -0.023
C28 -4.444 -0.923 -1.058
C29 -3.124 -4.388 1.601
H30 -3.698 1.022 -5.737
H31 1.535 -0.276 4.207
H32 4.605 0.859 0.580

Bonds of each atom but hydrogen, with their lengths:
O1: C10 2.277
C4: H14 2.051, H18 2.064, C21 2.840, H31 2.062
C5: C9 2.869, C21 2.874, H26 2.061, H32 2.056
C6: C15 2.635, H19 2.042, C27 2.623
C8: H20 2.045, C28 2.621, C29 2.640
C9: H3 2.054, C5 2.869, H12 2.050, O16 2.723
C10: O1 2.277, O13 2.517, O16 2.517
O13: C10 2.517, C17 2.738
C15: C6 2.635, C17 2.828, C28 2.635
O16: C9 2.723, C10 2.517
C17: H2 2.054, O13 2.738, C15 2.828, H30 2.053
C21: C4 2.840, C5 2.874, O24 2.289
O24: C21 2.289
N25: H11 1.901, H22 1.901, C29 2.635
C27: C6 2.623, H23 2.045, C29 2.641
C28: H7 2.047, C8 2.621, C15 2.635
C29: C8 2.640, N25 2.635, C27 2.641

Double bonds: O1=C10, C21=O24
Aromatic bonds: C6:C15, C6:C27, C8:C28, C8:C29, C15:C28, C27:C29

SMILES: CC(=O)CCOC(=O)OCc1ccc(N)cc1

Atoms in the order of the SMILES: C4, C21, O24, C5, C9, O16, C10, O1, O13, C17, C15, C28, C8, C29, N25, C27, C6